## Reaction energies, calculated (gas phase, 298.15 K, ±0.6 kcal/mol)

reaction	type	reaction enthalpy (kcal/mol)
CC(=CC(N)=O)C(F)F + C=CC=C (1,3-butadiene) -> CC1(C(F)F)CC=CCC1C(N)=O	Diels-Alder reaction with 1,3-butadiene	-41.3
CC(=CC(N)=O)C(F)F + Br (hydrogen bromide) -> CC(Br)(CC(N)=O)C(F)F	addition of hydrogen bromide to the C=C bond	-16.5
CC(=CC(N)=O)C(F)F + C (methane) -> CC(C)=CC(N)=O + FCF	exchange of groups with methane	5.3
CC(=CC(N)=O)C(F)F + O (water) -> CC(=CC(=O)O)C(F)F + N (ammonia)	hydrolysis of the C(=O)-N bond	0.8
CC(=CC1CO1)S(C)=O + C=CC=C (1,3-butadiene) -> CS(=O)C1(C)CC=CCC1C1CO1	Diels-Alder reaction with 1,3-butadiene	-39.8
CC(=CC1CO1)S(C)=O + O (water) -> CC(=CC(O)CO)S(C)=O	opening of the epoxide with water	-21.9
CC(=CC1CO1)S(C)=O + C (methane) -> C=C(C)S(C)=O + CC1CO1 (methyloxirane)	exchange of groups with methane	3.7
CC(=CC1CO1)S(C)=O + O (water) -> CC(C(O)C1CO1)S(C)=O	addition of water to the C=C bond	-10.9
CC(=CC=O)C(C)(C)C + O (water) -> CC(C)(C)C(C)(O)CC=O	addition of water to the C=C bond	-9.6
CC(=CC=O)C(C)(C)C + Cl (hydrogen chloride) -> CC(C(Cl)C=O)C(C)(C)C	addition of hydrogen chloride to the C=C bond	-8.0
CC(=CC=O)C(C)(C)C + O (water) -> CC(=CC(O)O)C(C)(C)C	hydration of the carbonyl group	-3.3
CC(=CC=O)C(C)(C)C + NO (hydroxylamine) -> CC(=CC=NO)C(C)(C)C + O (water)	oxime formation	-14.1
CC(=CCC#N)N(C)C + [H][H] (hydrogen) -> CC(CCC#N)N(C)C	hydrogenation of the C=C bond	-26.1
CC(=CCC#N)N(C)C + O (water) -> CN(C)C(C)(O)CCC#N	addition of water to the C=C bond	-11.7
CC(=CCC#N)N(C)C + O (water) -> CC(C(O)CC#N)N(C)C	addition of water to the C=C bond	-8.1
CC(=CCC#N)N(C)C + Br (hydrogen bromide) -> CC(C(Br)CC#N)N(C)C	addition of hydrogen bromide to the C=C bond	-12.5